Calculated positions (Å), relaxed molecules. Atoms in the order of the SMILES, hydrogens last

{"atoms": ["C", "S", "O", "O", "C", "C", "C", "C", "F", "F", "C", "H", "H", "H", "H", "H", "H", "H", "H"],
 "positions": [[2.74, -0.921, -0.384], [1.305, -1.198, 0.607], [1.353, -0.294, 1.719], [1.177, -2.608, 0.831], [-0.035, -0.705, -0.457], [-0.162, 0.775, -0.73], [-1.304, 0.88, -0.042], [-2.202, 2.018, 0.264], [-3.471, 1.721, -0.13], [-1.806, 3.118, -0.422], [-1.37, -0.58, 0.346], [3.587, -1.215, 0.232], [2.806, 0.134, -0.634], [2.688, -1.544, -1.273], [-0.048, -1.387, -1.306], [0.451, 1.478, -1.272], [-2.235, 2.271, 1.323], [-1.277, -0.794, 1.409], [-2.193, -1.146, -0.083]]}

SMILES: CS(=O)(=O)[C@@H]1C=C(C(F)F)C1

---

{"atoms": ["C", "C", "C", "C", "C", "C", "C", "C", "C", "N", "C", "C", "H", "H", "H", "H", "H", "H", "H", "H", "H", "H", "H", "H", "H", "H", "H", "H", "H"],
 "positions": [[-2.168, -2.894, 2.459], [-1.594, -2.122, 1.361], [-1.121, -1.465, 0.466], [-0.514, -0.709, -0.633], [0.225, -1.647, -1.561], [1.43, -1.391, -2.072], [2.174, -0.113, -1.822], [1.248, 0.956, -1.258], [0.42, 0.39, -0.103], [-0.326, 1.375, 0.677], [-1.085, 2.319, -0.122], [0.52, 2.078, 1.62], [-3.241, -3.018, 2.326], [-1.716, -3.883, 2.516], [-2.001, -2.39, 3.409], [-1.322, -0.234, -1.199], [-0.27, -2.584, -1.785], [1.902, -2.135, -2.702], [3.0, -0.301, -1.128], [2.633, 0.233, -2.75], [0.577, 1.301, -2.048], [1.824, 1.819, -0.92], [1.105, -0.097, 0.598], [-1.736, 2.891, 0.537], [-1.715, 1.795, -0.838], [-0.453, 3.03, -0.673], [1.277, 2.717, 1.14], [-0.101, 2.717, 2.248], [1.029, 1.361, 2.261]]}

SMILES: CC#C[C@@H]1C=CCC[C@H]1N(C)C

---

{"atoms": ["O", "N", "O", "C", "C", "C", "C", "C", "C", "N", "O", "C", "C", "C", "C", "C", "H", "H", "H", "H", "H", "H", "H", "H", "H", "H", "H", "H"],
 "positions": [[-1.091, -4.843, -1.388], [-0.577, -3.987, -2.094], [-0.031, -4.204, -3.166], [-0.617, -2.599, -1.618], [-0.051, -1.608, -2.402], [-0.086, -0.299, -1.938], [-0.675, 0.013, -0.714], [-0.728, 1.445, -0.229], [-0.391, 1.585, 1.229], [-1.406, 1.721, 2.0], [-1.03, 1.824, 3.352], [1.008, 1.552, 1.695], [2.011, 2.504, 1.07], [2.114, 1.037, 0.806], [-1.24, -1.011, 0.048], [-1.215, -2.325, -0.398], [0.407, -1.866, -3.344], [0.355, 0.487, -2.536], [-1.736, 1.835, -0.37], [-0.054, 2.054, -0.833], [-1.879, 1.934, 3.785], [1.123, 1.385, 2.752], [2.722, 2.964, 1.736], [1.66, 3.138, 0.27], [2.902, 0.485, 1.291], [1.851, 0.68, -0.178], [-1.7, -0.774, 0.998], [-1.646, -3.128, 0.178]]}

SMILES: O=[N+]([O-])c1ccc(C/C(=N/O)C2CC2)cc1

---

{"atoms": ["C", "S", "C", "N", "C", "C", "O", "C", "C", "N", "H", "H", "H", "H", "H", "H", "H", "H", "H", "H", "H", "H", "H", "H"],
 "positions": [[2.271, -1.477, 0.544], [1.208, -2.901, 0.244], [-0.379, -2.184, 0.75], [-0.811, -1.08, -0.074], [-1.128, -1.383, -1.456], [-0.645, 0.189, 0.402], [-0.277, 0.404, 1.549], [-0.948, 1.329, -0.553], [-0.552, 2.668, 0.041], [0.895, 2.716, 0.232], [2.223, -1.176, 1.588], [1.99, -0.64, -0.091], [3.283, -1.787, 0.296], [-1.099, -2.999, 0.68], [-0.313, -1.834, 1.775], [-1.661, -2.332, -1.488], [-1.771, -0.618, -1.877], [-0.229, -1.48, -2.066], [-2.016, 1.318, -0.788], [-0.405, 1.177, -1.486], [-0.83, 3.45, -0.666], [-1.116, 2.831, 0.963], [1.186, 3.661, 0.448], [1.126, 2.145, 1.035]]}

SMILES: CSCN(C)C(=O)CCN